# Enthalpies of isomers, calculated (isolated molecules, 298.15 K)

## C4H7BrClNO (±0.008 eV)

isomer: relative enthalpy (eV)
CO[C@@H]1[C@@H](Br)[C@]1(N)Cl: 0.000
CO[C@@H]1[C@@H](Br)[C@@]1(N)Cl: 0.065
CO[C@@H]1[C@H](Br)[C@@]1(N)Cl: 0.068
CO[C@@H]1[C@H](Br)[C@]1(N)Cl: 0.092

## C15H20S (±0.011 eV)

c1ccc2c(c1)CCC[C@@H]1CCCCS[C@@H]21: 0.000
c1ccc2c(c1)CCC[C@@H]1CCCCS[C@H]21: 0.012

## C7H9BO4 (±0.02 eV)

C=C/C=C(\C(C)=O)C(=O)B(O)O: 0.000
CC#CCC(=O)C(=O)CB(O)O: 0.425
C#C[C@@H](C=C)OC(=O)CB(O)O: 0.741

## C9H18O4 (±0.02 eV)

COC(CC(=O)O)(OC)C(C)(C)C: 0.000
COC(COC(C)=O)(OC)C(C)C: 0.236
COC(=O)CC(OC)(OC)C(C)C: 0.330